# Bond strengths of C=CC(=C)CN (computed, isolated molecules, 298.15 K, machine-learned potential, ±0.4 kcal/mol)

{"bond": "C-N", "radicals_formed": "[CH2]C(=C)C=C + [NH2]", "bond_dissociation_enthalpy_kcal_per_mol": 73.8}
{"bond": "C-H", "radicals_formed": "C=CC(=C)[CH]N + [H]", "bond_dissociation_enthalpy_kcal_per_mol": 79.8}
{"bond": "C-C", "radicals_formed": "C=[C]C=C + [CH2]N", "bond_dissociation_enthalpy_kcal_per_mol": 84.0}
{"bond": "N-H", "radicals_formed": "C=CC(=C)C[NH] + [H]", "bond_dissociation_enthalpy_kcal_per_mol": 100.0}
{"bond": "C-H", "radicals_formed": "C=[C]C(=C)CN + [H]", "bond_dissociation_enthalpy_kcal_per_mol": 101.9}
{"bond": "C-H", "radicals_formed": "[CH]=CC(=C)CN + [H]", "bond_dissociation_enthalpy_kcal_per_mol": 110.7}
{"bond": "C-H", "radicals_formed": "[CH]=C(C=C)CN + [H]", "bond_dissociation_enthalpy_kcal_per_mol": 112.2}
{"bond": "C-C", "radicals_formed": "[CH]=C + C=[C]CN", "bond_dissociation_enthalpy_kcal_per_mol": 112.5}